Relaxed molecules: computed positions (Å); atoms in the order of the SMILES, hydrogens last

# C=Cc1ccc(-c2ccc(C(F)(F)F)cc2)[nH]1

Bonds of each atom but hydrogen, with their lengths:
C1: C2 1.339, H18 1.082, H19 1.078
C2: C1 1.339, C3 1.445, H20 1.082
C3: C2 1.445, C4 1.383, N17 1.370
C4: C3 1.383, C5 1.414, H21 1.076
C5: C4 1.414, C6 1.382, H22 1.076
C6: C5 1.382, C7 1.458, N17 1.373
C7: C6 1.458, C8 1.397, C16 1.400
C8: C7 1.397, C9 1.389, H23 1.081
C9: C8 1.389, C10 1.389, H24 1.080
C10: C9 1.389, C11 1.497, C15 1.393
C11: C10 1.497, F12 1.337, F13 1.339, F14 1.342
F12: C11 1.337
F13: C11 1.339
F14: C11 1.342
C15: C10 1.393, C16 1.385, H25 1.080
C16: C7 1.400, C15 1.385, H26 1.080
N17: C3 1.370, C6 1.373, H27 1.003

Double bond: C1=C2
Aromatic bonds: C3:C4, C3:N17, C4:C5, C5:C6, C6:N17, C7:C8, C7:C16, C8:C9, C9:C10, C10:C15, C15:C16

27
C=Cc1ccc(-c2ccc(C(F)(F)F)cc2)[nH]1
C 1.180 4.615 0.372
C 1.420 4.029 -0.808
C 1.163 2.647 -1.144
C 1.374 1.984 -2.339
C 0.928 0.652 -2.180
C 0.458 0.523 -0.887
C -0.103 -0.628 -0.190
C -0.075 -0.720 1.204
C -0.629 -1.813 1.857
C -1.209 -2.837 1.120
C -1.770 -4.040 1.813
F -2.137 -3.770 3.070
F -2.844 -4.525 1.178
F -0.877 -5.040 1.877
C -1.233 -2.768 -0.271
C -0.690 -1.670 -0.918
N 0.621 1.740 -0.272
H 0.760 4.077 1.211
H 1.400 5.659 0.527
H 1.843 4.616 -1.613
H 1.806 2.423 -3.221
H 0.973 -0.136 -2.911
H 0.403 0.053 1.790
H -0.604 -1.870 2.935
H -1.694 -3.561 -0.842
H -0.740 -1.603 -1.995
H 0.276 1.965 0.642

# c1ccc(C[C@H]2CC[C@@H]2[C@H]2CO2)cc1

Bonds of each atom but hydrogen, with their lengths:
C1: C2 1.391, C14 1.391, H15 1.081
C2: C1 1.391, C3 1.391, H16 1.081
C3: C2 1.391, C4 1.395, H17 1.083
C4: C3 1.395, C5 1.502, C13 1.394
C5: C4 1.502, C6 1.523, H18 1.093, H19 1.092
C6: C5 1.523, C7 1.545, C9 1.551, H20 1.092
C7: C6 1.545, C8 1.541, H21 1.091, H22 1.087
C8: C7 1.541, C9 1.549, H23 1.088, H24 1.089
C9: C6 1.551, C8 1.549, C10 1.497, H25 1.094
C10: C9 1.497, C11 1.461, O12 1.432, H26 1.088
C11: C10 1.461, O12 1.435, H27 1.082, H28 1.083
O12: C10 1.432, C11 1.435
C13: C4 1.394, C14 1.391, H29 1.084
C14: C1 1.391, C13 1.391, H30 1.081

Aromatic bonds: C1:C2, C1:C14, C2:C3, C3:C4, C4:C13, C13:C14

30
c1ccc(C[C@H]2CC[C@@H]2[C@H]2CO2)cc1
C -1.838 -2.702 1.608
C -2.227 -2.476 0.292
C -2.058 -1.218 -0.278
C -1.497 -0.170 0.453
C -1.225 1.153 -0.203
C 0.095 1.177 -0.962
C 0.532 2.534 -1.558
C 1.980 2.219 -1.136
C 1.425 1.148 -0.165
C 2.228 -0.111 -0.059
C 1.662 -1.456 -0.130
O 2.344 -0.886 -1.257
C -1.125 -0.406 1.776
C -1.290 -1.662 2.351
H -1.966 -3.679 2.053
H -2.660 -3.277 -0.290
H -2.356 -1.048 -1.305
H -1.208 1.944 0.551
H -2.032 1.393 -0.899
H 0.118 0.399 -1.728
H 0.117 3.358 -0.975
H 0.335 2.711 -2.612
H 2.575 3.026 -0.714
H 2.535 1.741 -1.942
H 1.277 1.569 0.834
H 3.174 0.000 0.466
H 2.182 -2.277 0.346
H 0.594 -1.579 -0.257
H -0.697 0.401 2.359
H -0.994 -1.827 3.377

# C[S@](=O)[C@H](Cl)Cc1ccc(N)cc1

Bonds of each atom but hydrogen, with their lengths:
C1: S2 1.795, H14 1.087, H15 1.087, H16 1.089
S2: C1 1.795, O3 1.484, C4 1.831
O3: S2 1.484
C4: S2 1.831, Cl5 1.779, C6 1.525, H17 1.090
Cl5: C4 1.779
C6: C4 1.525, C7 1.503, H18 1.091, H19 1.091
C7: C6 1.503, C8 1.396, C13 1.394
C8: C7 1.396, C9 1.388, H20 1.083
C9: C8 1.388, C10 1.395, H21 1.082
C10: C9 1.395, N11 1.397, C12 1.396
N11: C10 1.397, H22 1.007, H23 1.006
C12: C10 1.396, C13 1.388, H24 1.082
C13: C7 1.394, C12 1.388, H25 1.082

Double bond: S2=O3
Aromatic bonds: C7:C8, C7:C13, C8:C9, C9:C10, C10:C12, C12:C13

C4 [C@H]: H17, Cl5, C6 anticlockwise seen from S2

25
C[S@](=O)[C@H](Cl)Cc1ccc(N)cc1
C 0.467 -3.751 -1.380
S -0.201 -2.101 -1.146
O -0.821 -1.718 -2.439
C 1.410 -1.231 -1.132
Cl 2.244 -1.638 0.386
C 1.197 0.269 -1.304
C 0.357 0.914 -0.238
C -1.032 0.975 -0.362
C -1.816 1.548 0.630
C -1.229 2.081 1.778
N -2.010 2.711 2.750
C 0.161 2.036 1.902
C 0.937 1.458 0.907
H 1.085 -4.024 -0.528
H -0.390 -4.416 -1.454
H 1.033 -3.767 -2.310
H 2.003 -1.634 -1.953
H 0.730 0.395 -2.282
H 2.184 0.732 -1.344
H -1.505 0.565 -1.246
H -2.891 1.589 0.510
H -1.595 2.724 3.667
H -2.962 2.388 2.786
H 0.633 2.463 2.777
H 2.012 1.432 1.023

# CC(=O)[C@H]1O[C@@H]1C

Bonds of each atom but hydrogen, with their lengths:
C1: C2 1.502, H8 1.089, H9 1.085, H10 1.089
C2: C1 1.502, O3 1.211, C4 1.497
O3: C2 1.211
C4: C2 1.497, O5 1.432, C6 1.470, H11 1.083
O5: C4 1.432, C6 1.424
C6: C4 1.470, O5 1.424, C7 1.497, H12 1.086
C7: C6 1.497, H13 1.087, H14 1.090, H15 1.090

Double bond: C2=O3

15
CC(=O)[C@H]1O[C@@H]1C
C -0.493 -1.606 1.577
C -0.771 -1.410 0.114
O -1.082 -2.314 -0.630
C -0.664 -0.021 -0.433
O -0.605 1.050 0.515
C 0.564 0.766 -0.247
C 0.982 1.798 -1.247
H 0.448 -1.140 1.864
H -0.475 -2.668 1.800
H -1.273 -1.112 2.154
H -1.262 0.164 -1.317
H 1.359 0.314 0.338
H 0.114 2.183 -1.777
H 1.480 2.627 -0.745
H 1.677 1.368 -1.968